## Enthalpies of homolysis of O=NOCCCCc1ccccc1, computed (isolated molecules, 298.15 K, from a machine-learned potential, ±0.6 kcal/mol)

| bond | radicals formed | enthalpy of homolysis (kcal/mol) |
| --- | --- | --- |
| N-O | [N]=O + [O]CCCCc1ccccc1 | 41.6 |
| C-O | [O]N=O + [CH2]CCCc1ccccc1 | 60.4 |
| C-C | [CH2]ON=O + [CH2]CCc1ccccc1 | 88.2 |
| C-C | [CH2]CON=O + [CH2]Cc1ccccc1 | 91.0 |
| C-C | [CH2]CCON=O + benzyl radical ([CH2]c1ccccc1) | 77.7 |
| C-C | [CH2]CCCON=O + phenyl radical ([c]1ccccc1) | 103.0 |
| C-H | O=NO[CH]CCCc1ccccc1 + hydrogen atom ([H]) | 96.5 |
| C-H | O=NOC[CH]CCc1ccccc1 + hydrogen atom ([H]) | 100.0 |
| C-H | O=NOCC[CH]Cc1ccccc1 + hydrogen atom ([H]) | 99.7 |
| C-H | O=NOCCC[CH]c1ccccc1 + hydrogen atom ([H]) | 88.2 |
| C-H | O=NOCCCCc1[c]cccc1 + hydrogen atom ([H]) | 112.4 |
| C-H | O=NOCCCCc1c[c]ccc1 + hydrogen atom ([H]) | 112.5 |
| C-H | O=NOCCCCc1cc[c]cc1 + hydrogen atom ([H]) | 112.9 |